# Computed acidities (isolated molecules, 298.15 K, from a machine-learned potential, ±0.02 eV)

## Nc1cocc1F

ion formed	atom	deprotonation enthalpy (eV)
[NH-]c1cocc1F	N	16.028

## O=C(O)C1CCNC1

ion formed	atom	deprotonation enthalpy (eV)
O=C([O-])C1CCNC1	O	14.796
O=C(O)[C-]1CCNC1	C	15.949
O=C(O)C1CC[N-]C1	N	16.489

## COC(=O)CN=CCN

ion formed	atom	deprotonation enthalpy (eV)
COC(=O)[CH-]N=CCN	C	15.506
COC(=O)CN=CC[NH-]	N	16.752